## Bond dissociation enthalpies, computed (gas phase, 298.15 K, some bonds left out, from a machine-learned potential, ±0.6 kcal/mol)

### N#Cc1ccc2c(C(F)(F)F)c[nH]c2c1

bond	radicals formed	bond dissociation enthalpy (kcal/mol)
C-C	[C]#N + FC(F)(F)c1c[nH]c2c[c]ccc12	134.2
C-C	N#Cc1ccc2[c]c[nH]c2c1 + F[C](F)F	118.3
C-F	N#Cc1ccc2c([C](F)F)c[nH]c2c1 + fluorine atom, [F]	120.9
C-H	N#Cc1[c]cc2c(C(F)(F)F)c[nH]c2c1 + hydrogen atom, [H]	115.1
C-H	N#Cc1c[c]c2c(C(F)(F)F)c[nH]c2c1 + hydrogen atom, [H]	114.8
C-H	N#Cc1ccc2c(C(F)(F)F)[c][nH]c2c1 + hydrogen atom, [H]	121.1
N-H	N#Cc1ccc2c(c1)[N]C=C2C(F)(F)F + hydrogen atom, [H]	97.4
C-H	N#Cc1[c]c2[nH]cc(C(F)(F)F)c2cc1 + hydrogen atom, [H]	115.6

### COC(=O)n1cc2c(c1)CCCC2

bond	radicals formed	bond dissociation enthalpy (kcal/mol)
C-O	methyl radical, [CH3] + [O]C(=O)n1cc2c(c1)CCCC2	88.5
C-O	methoxy radical, C[O] + O=[C]n1cc2c(c1)CCCC2	101.0
C-N	CO[C]=O + C1=C2CCCCC2=C[N]1	87.5
C-H	[CH2]OC(=O)n1cc2c(c1)CCCC2 + hydrogen atom, [H]	99.7
C-H	COC(=O)n1[c]c2c(c1)CCCC2 + hydrogen atom, [H]	120.3
C-H	COC(=O)n1cc2c(c1)CCC[CH]2 + hydrogen atom, [H]	86.4
C-H	COC(=O)n1cc2c(c1)CC[CH]C2 + hydrogen atom, [H]	99.0

### CC(C=O)c1ccco1

bond	radicals formed	bond dissociation enthalpy (kcal/mol)
C-C	methyl radical, [CH3] + O=C[CH]c1ccco1	67.3
C-C	C[CH]c1ccco1 + formyl radical, [CH]=O	67.1
C-C	C[CH]C=O + [c]1ccco1	100.5
C-H	[CH2]C(C=O)c1ccco1 + hydrogen atom, [H]	102.4
C-H	C[C](C=O)c1ccco1 + hydrogen atom, [H]	76.2
C-H	CC([C]=O)c1ccco1 + hydrogen atom, [H]	90.3
C-H	CC(C=O)c1[c]cco1 + hydrogen atom, [H]	120.0
C-H	CC(C=O)c1c[c]co1 + hydrogen atom, [H]	120.0
C-H	CC(C=O)c1cc[c]o1 + hydrogen atom, [H]	120.0

### CC(=O)OCOC(=O)C(O)c1ccccc1

bond	radicals formed	bond dissociation enthalpy (kcal/mol)
C-C	methyl radical, [CH3] + O=[C]OCOC(=O)C(O)c1ccccc1	97.1
C-O	acetyl radical, C[C]=O + [O]COC(=O)C(O)c1ccccc1	98.3
C-O	CC([O])=O + [CH2]OC(=O)C(O)c1ccccc1	91.8
C-O	CC(=O)OC[O] + O=[C]C(O)c1ccccc1	99.9
C-C	CC(=O)OCO[C]=O + O[CH]c1ccccc1	79.8
C-O	CC(=O)OCOC(=O)[CH]c1ccccc1 + hydroxyl radical, [OH]	80.9
C-C	CC(=O)OCOC(=O)[CH]O + phenyl radical, [c]1ccccc1	89.9
C-H	[CH2]C(=O)OCOC(=O)C(O)c1ccccc1 + hydrogen atom, [H]	99.1
C-H	CC(=O)O[CH]OC(=O)C(O)c1ccccc1 + hydrogen atom, [H]	103.0
C-H	CC(=O)OCOC(=O)[C](O)c1ccccc1 + hydrogen atom, [H]	77.3
O-H	CC(=O)OCOC(=O)C([O])c1ccccc1 + hydrogen atom, [H]	111.8
C-H	CC(=O)OCOC(=O)C(O)c1[c]cccc1 + hydrogen atom, [H]	113.5
C-H	CC(=O)OCOC(=O)C(O)c1c[c]ccc1 + hydrogen atom, [H]	113.0
C-H	CC(=O)OCOC(=O)C(O)c1cc[c]cc1 + hydrogen atom, [H]	112.9